## Bonds broken and formed (calculated, gas phase, 298.15 K, bond dissociation enthalpies in kJ/mol, ±2 kJ/mol)

C=Cc1cccc2cc(C#N)[nH]c12 + N → C=Cc1cccc2cc(N)[nH]c12 + C#N
Broken: C-C in C=Cc1cccc2cc(C#N)[nH]c12 583.6, N-H in N 448.6
Formed: C-N in C=Cc1cccc2cc(N)[nH]c12 457.8, C-H in C#N 528.3
ΔH = 1032.2 - 986.1 = 46.1 kJ/mol

Clc1coc(Cc2ccccc2)n1 + O → Oc1coc(Cc2ccccc2)n1 + Cl
Broken: C-Cl in Clc1coc(Cc2ccccc2)n1 420.0, O-H in O 496.4
Formed: C-O in Oc1coc(Cc2ccccc2)n1 492.1, Cl-H in Cl 431.1
ΔH = 916.4 - 923.2 = -6.8 kJ/mol

COCC=C=Cc1ccc(C(F)(F)F)cc1 + F → FC=C=Cc1ccc(C(F)(F)F)cc1 + COC
Broken: C-C in COCC=C=Cc1ccc(C(F)(F)F)cc1 293.9, F-H in F 570.3
Formed: C-F in FC=C=Cc1ccc(C(F)(F)F)cc1 382.7, C-H in COC 402.0
ΔH = 864.2 - 784.7 = 79.5 kJ/mol

C=CCSC[N+](=O)[O-] + Cl → C=CCl + CSC[N+](=O)[O-]
Broken: C-C in C=CCSC[N+](=O)[O-] 406.2, Cl-H in Cl 431.1
Formed: C-Cl in C=CCl 396.0, C-H in CSC[N+](=O)[O-] 401.1
ΔH = 837.3 - 797.1 = 40.2 kJ/mol